# Enthalpies of isomers, computed (isolated molecules, 298.15 K)

## C16H16FN3O2S2 (±1.4 kJ/mol)

isomer	relative enthalpy (kJ/mol)
CC(=O)Nc1nccc2cccc(NC(=O)[C@@H]3C[C@H](F)SCS3)c12	1
CC(=O)Nc1nccc2cccc(NC(=O)[C@@H]3C[C@@H](F)SCS3)c12	0

## C12H22N2S (±1 kJ/mol)

isomer	relative enthalpy (kJ/mol)
C1C[C@@H]2CCNC[C@]23CCS[C@H]3CCN1	4
C1C[C@@H]2CCNC[C@@]23CCS[C@H]3CCN1	6
C1C[C@@H]2CCNC[C@]23CCS[C@@H]3CCN1	0
C1C[C@@H]2CCNC[C@@]23CCS[C@@H]3CCN1	7

## C3H10O3Si (±1.4 kJ/mol)

isomer	relative enthalpy (kJ/mol)
COCCO[SiH2]O	43
OCCC(O)(O)[SiH3]	265
OC(O)[C@@H](O)C[SiH3]	229
OCCCO[SiH2]O	0
COCO[SiH2]OC	85

## C9H10N2O4 (±1 kJ/mol)

isomer	relative enthalpy (kJ/mol)
COC/C(=N/O)c1ccc([N+](=O)[O-])cc1	5
COC/C(=N\O)c1ccc([N+](=O)[O-])cc1	0

## C5H6N6O5S (±1.1 kJ/mol)

isomer	relative enthalpy (kJ/mol)
O=C(/C=N\O)NS(=O)(=O)c1nnc(/C=N/O)[nH]1	15
O=C(/C=N/O)NS(=O)(=O)c1nnc(/C=N/O)[nH]1	3
O=C(/C=N\O)NS(=O)(=O)c1nnc(/C=N\O)[nH]1	12
O=C(/C=N/O)NS(=O)(=O)c1nnc(/C=N\O)[nH]1	0

## C12H11N7O2 (±4 kJ/mol)

isomer	relative enthalpy (kJ/mol)
COC(=O)c1cncnc1CCn1nnc2ccnnc21	88
CC(=O)c1cc(CNc2cc3nncnc3nn2)[nH]c1O	94
N#Cc1ncc2c(/C=C/N3CC[C@@H]([N+](=O)[O-])C3)n[nH]c2n1	282
Cc1cc(N[C@@H](N)[N+](=O)[O-])c2nnc3nccnc3c2c1	206
O=[N+]([O-])c1ncnc(/N=N/c2cccc3c2CCNC3)n1	339
CCOc1cc(NC(=O)c2nccnn2)cc2[nH]nnc12	95
CC(C)c1cnc2nc(OC(=O)n3ccnn3)ncc2n1	0
O=C(c1cn[nH]c1)c1nnc2c(n1)[C@@H]1[C@@H]2NC[C@@H]1/C=N/O	507

## C9H21NO2Si (±1 kJ/mol)

isomer	relative enthalpy (kJ/mol)
COCC/C(=N/C[Si](C)(C)C)OC	11
COCC/C(=N\C[Si](C)(C)C)OC	0

## C6H6F3NO2 (±0.9 kJ/mol)

isomer	relative enthalpy (kJ/mol)
N#CC/C=C\[C@@H](O)OC(F)(F)F	11
N#CC/C=C/[C@@H](O)OC(F)(F)F	0